# Tautomers (computed, gas phase, 298.15 K, ±2 kJ/mol)

tautomer A: tautomer B, ΔH (A to B) (kJ/mol), ΔG (A to B) (kJ/mol), B at equilibrium (%)
CN(C)CN=C(O)OCC(=O)O: CN(C)CNC(=O)OCC(=O)O, -63.7, -65.4, >99
CN(C)CN=C(O)OC=C(O)O: CN(C)CNC(=O)OCC(=O)O, -161.9, -162.9, >99
CN(C)CNC(=O)OC=C(O)O: CN(C)CNC(=O)OCC(=O)O, -106.7, -103.4, >99
CN(C)CN=C(O)OCC(C)(C)C: CN(C)CNC(=O)OCC(C)(C)C, -61.2, -64.5, >99